Computed reaction energies (gas phase, 298.15 K, from a machine-learned potential, ±0.7 kcal/mol)

| reaction | type | reaction enthalpy (kcal/mol) | Gibbs energy of reaction (kcal/mol) |
| --- | --- | --- | --- |
| CCc1cccnn1 + methane (C) → ethane (CC) + Cc1cccnn1 | exchange of groups with methane | 2.6 | 1.3 |
| CCc1cccnn1 + chlorine (ClCl) → CC(Cl)c1cccnn1 + hydrogen chloride (Cl) | chlorination of a saturated carbon | -29.7 | -28.9 |
| CCc1cccnn1 + nitric acid (O[N+](=O)[O-]) → CCc1nnccc1[N+](=O)[O-] + water (O) | nitration of the aromatic ring with nitric acid | -24.5 | -22.8 |
| CCc1cccnn1 + chlorine (ClCl) → ClCCc1cccnn1 + hydrogen chloride (Cl) | chlorination of a saturated carbon | -29.0 | -28.2 |
| COc1cccc(C=O)n1 + water (O) → COc1cccc(C(O)O)n1 | hydration of the carbonyl group | -5.4 | 6.0 |
| COc1cccc(C=O)n1 + nitric acid (O[N+](=O)[O-]) → COc1nc(C=O)ccc1[N+](=O)[O-] + water (O) | nitration of the aromatic ring with nitric acid | -22.3 | -21.1 |
| COc1cccc(C=O)n1 + methylamine (CN) → CN=Cc1cccc(OC)n1 + water (O) | imine formation with methylamine | -6.0 | -4.8 |
| COc1cccc(C=O)n1 + chlorine (ClCl) → COc1nc(C=O)ccc1Cl + hydrogen chloride (Cl) | chlorination of the aromatic ring | -26.9 | -26.4 |
| CC(=O)C1CCC(N)CC1 + methanol (CO) → COC(C)(O)C1CCC(N)CC1 | addition of methanol to the carbonyl group | -7.7 | 6.1 |
| CC(=O)C1CCC(N)CC1 + hydrogen cyanide (C#N) → CC(O)(C#N)C1CCC(N)CC1 | addition of hydrogen cyanide to the carbonyl group | -11.1 | 0.7 |
| CC(=O)C1CCC(N)CC1 + chlorine (ClCl) → CC(=O)C1CCC(N)(Cl)CC1 + hydrogen chloride (Cl) | chlorination of a saturated carbon | -37.4 | -36.2 |
| CC(=O)C1CCC(N)CC1 + methane (C) → CC1CCC(N)CC1 + acetaldehyde (CC=O) | exchange of groups with methane | 8.6 | 6.9 |